Conformers, calculated (isolated molecules, atoms numbered as in the SMILES, hydrogens last, from a machine-learned potential, ±0.4 kJ/mol)

O=C(O)C[C@@H]1C(=O)NC(=O)[C@H]1OC(F)(F)F:

conformer  shape                                                                                            relative energy (kJ/mol)
1          O1-C2-O3-H17 0°; O1-C2-C4-C5 3°; C2-C4-C5-C6 59°; C9-C11-O12-C13 -130°; C11-O12-C13-F14 -178°    0.0
2          O1-C2-O3-H17 2°; O1-C2-C4-C5 -169°; C2-C4-C5-C6 54°; C9-C11-O12-C13 -125°; C11-O12-C13-F14 -60°  11.9
3          O1-C2-O3-H17 0°; O1-C2-C4-C5 -30°; C2-C4-C5-C6 -75°; C9-C11-O12-C13 -114°; C11-O12-C13-F14 179°  13.2
4          O1-C2-O3-H17 -1°; O1-C2-C4-C5 2°; C2-C4-C5-C6 58°; C9-C11-O12-C13 43°; C11-O12-C13-F14 20°       13.8

O=C(O)C[C@@H]1C(=O)NC(=O)[C@@H]1c1ccco1:

conformer  shape                                                                        relative energy (kJ/mol)
1          O1-C2-O3-H17 0°; O1-C2-C4-C5 7°; C2-C4-C5-C6 -172°; C9-C11-C12-C13 134°      0.0
2          O1-C2-O3-H17 0°; O1-C2-C4-C5 16°; C2-C4-C5-C6 -165°; C9-C11-C12-C13 -14°     4.3
3          O1-C2-O3-H17 -1°; O1-C2-C4-C5 -160°; C2-C4-C5-C6 -176°; C9-C11-C12-C13 130°  8.9
4          O1-C2-O3-H17 1°; O1-C2-C4-C5 -29°; C2-C4-C5-C6 -77°; C9-C11-C12-C13 123°     9.5

O=C(O)C[C@@H]1C(=O)NC(=O)[C@H]1c1ccco1:

conformer  shape                                                                      relative energy (kJ/mol)
1          O1-C2-O3-H17 -1°; O1-C2-C4-C5 1°; C2-C4-C5-C6 58°; C9-C11-C12-C13 -115°    0.0
2          O1-C2-O3-H17 -1°; O1-C2-C4-C5 -1°; C2-C4-C5-C6 59°; C9-C11-C12-C13 -8°     0.1
3          O1-C2-O3-H17 0°; O1-C2-C4-C5 -1°; C2-C4-C5-C6 -175°; C9-C11-C12-C13 -120°  9.8
4          O1-C2-O3-H17 2°; O1-C2-C4-C5 160°; C2-C4-C5-C6 67°; C9-C11-C12-C13 -6°     10.0
5          O1-C2-O3-H17 2°; O1-C2-C4-C5 171°; C2-C4-C5-C6 62°; C9-C11-C12-C13 -12°    10.3

O=C(O)C[C@@H]1C(=O)NC(=O)[C@H]1c1ccncc1:

conformer  shape                                                                     relative energy (kJ/mol)
1          O1-C2-O3-H18 -1°; O1-C2-C4-C5 -2°; C2-C4-C5-C6 58°; C9-C11-C12-C13 41°    0.0
2          O1-C2-O3-H18 1°; O1-C2-C4-C5 -107°; C2-C4-C5-C6 180°; C9-C11-C12-C13 50°  5.9
3          O1-C2-O3-H18 0°; O1-C2-C4-C5 -2°; C2-C4-C5-C6 -176°; C9-C11-C12-C13 43°   7.0
4          O1-C2-O3-H18 0°; O1-C2-C4-C5 -2°; C2-C4-C5-C6 -175°; C9-C11-C12-C13 53°   7.0
5          O1-C2-O3-H18 2°; O1-C2-C4-C5 26°; C2-C4-C5-C6 -161°; C9-C11-C12-C13 50°   8.3

O=C(O)C[C@@H]1CC(=O)NC1=O:

conformer  shape                                                 relative energy (kJ/mol)
1          O1-C2-O3-H12 1°; O1-C2-C4-C5 2°; C2-C4-C5-C6 60°      0.0
2          O1-C2-O3-H12 0°; O1-C2-C4-C5 -4°; C2-C4-C5-C6 -69°    2.4
3          O1-C2-O3-H12 -1°; O1-C2-C4-C5 -146°; C2-C4-C5-C6 49°  8.3
4          O1-C2-O3-H12 1°; O1-C2-C4-C5 116°; C2-C4-C5-C6 -63°   8.7
5          O1-C2-O3-H12 -1°; O1-C2-C4-C5 35°; C2-C4-C5-C6 -167°  9.2

O=C1C[C@@H](B(O)O)C(=O)N1:

conformer  shape                                                                                   relative energy (kJ/mol)
1          C3-C4-B5-O6 154°; C4-B5-O6-H14 -5°; C4-B5-O7-H15 -179°; hydrogen bond O6-H···O9 2.02 Å  0.0
2          C3-C4-B5-O6 -31°; C4-B5-O6-H14 0°; C4-B5-O7-H15 -4°; hydrogen bond O7-H···O9 2.00 Å     15.9
3          C3-C4-B5-O6 46°; C4-B5-O6-H14 178°; C4-B5-O7-H15 -178°                                  30.4